# Calculated geometry (isolated molecules, Å, at the energy minimum)

23
C5H11N3O3S
H 1.0444 -2.6442 -0.8541
H 0.6651 -0.9695 -1.3829
C -1.4580 1.8403 -0.1015
C -0.6895 2.3556 -1.3147
H -1.7805 2.7120 0.4643
H -0.4021 -2.9918 2.3691
N -0.7429 0.9262 0.7613
O 2.0656 0.4234 0.6215
O -1.7352 -0.9626 -0.0371
O -1.2551 3.0874 -2.1040
H 0.0940 1.2474 1.2233
H 1.1026 1.4537 -0.7266
H 1.1110 2.3667 -2.2042
N 0.5968 1.9595 -1.4435
C 1.4060 -1.6218 -0.9248
S 1.7958 -1.0480 0.7277
N -0.2148 -2.6338 1.4466
H 0.2243 -0.8264 2.4617
H -1.0290 -2.7705 0.8566
H 2.3395 -1.5875 -1.4808
C 0.1009 -1.2373 1.4595
H -2.3432 1.3317 -0.4724
C -0.8957 -0.4105 0.6552
SMILES: C[S@@](=O)[C@H](N)C(=O)NCC(N)=O